A distorted molecule, calculated positions (Å), displacements from the relaxed shape (Å), forces (meV/Å, ±9) and work on the way back, half of force times distance (meV). Atoms in the order of the SMILES, hydrogens last

## O=C1C[C@H](Oc2ccccc2)C(=O)O1

atom,x (Å),y (Å),z (Å),dx (Å),dy (Å),dz (Å),Fx (meV/Å),Fy (meV/Å),Fz (meV/Å),work (meV)
O1,4.278,2.352,1.064,0.000,0.000,0.000,6,8,0,0
C2,3.382,1.680,0.674,0.000,0.000,0.000,-3,-8,-10,0
C3,2.165,1.183,1.409,0.000,0.000,0.000,-12,16,0,0
C4,1.224,0.740,0.305,0.000,0.000,0.000,-13,-13,-11,0
O5,0.532,-0.418,0.679,0.000,0.000,0.000,2,3,5,0
C6,-0.707,-0.646,0.120,0.000,0.000,0.000,13,13,-34,0
C7,-1.549,-1.471,0.858,0.000,0.000,0.000,-29,-79,124,0
C8,-2.813,-1.767,0.374,0.000,0.000,0.000,-1572,-1541,1375,0
C9,-3.243,-1.240,-0.841,0.000,0.000,0.000,-145,-72,19,0
C10,-2.391,-0.422,-1.569,0.000,0.000,0.000,31,10,3,0
C11,-1.113,-0.124,-1.101,0.000,0.000,0.000,-12,5,-7,0
C12,2.174,0.524,-0.876,0.000,0.000,0.000,20,23,25,0
O13,1.995,-0.094,-1.873,0.000,0.000,0.000,-6,-11,-12,0
O14,3.351,1.202,-0.630,0.000,0.000,0.000,-14,-9,7,0
H15,2.458,0.316,2.002,0.000,0.000,0.000,4,-14,10,0
H16,1.773,1.946,2.073,0.000,0.000,0.000,5,-4,-10,0
H17,0.529,1.538,0.028,0.000,0.000,0.000,1,3,3,0
H18,-1.199,-1.864,1.802,0.000,0.000,0.000,-3,9,-22,0
H19,-3.531,-2.471,1.007,-0.065,-0.064,0.057,1687,1653,-1488,150
H20,-4.230,-1.470,-1.216,0.000,0.000,0.000,37,13,8,0
H21,-2.707,-0.021,-2.522,0.000,0.000,0.000,-4,-8,15,0
H22,-0.442,0.465,-1.707,0.000,0.000,0.000,7,2,-1,0

Sum of the work: 150 meV. Energy above the relaxed shape: 167 meV